Enthalpies of isomers of C11H20N2O2Si (calculated, gas phase, 298.15 K, ±1.1 kJ/mol):

isomer	enthalpy above the lowest of these (kJ/mol)
C[Si](C)(CNc1cocn1)[C@H]1C[C@@H]1CCO	0
C[Si](C)(CNc1cocn1)[C@H]1C[C@H]1CCO	5